Calculated proton affinities of C#Cc1ccno1 (isolated molecules, 298.15 K, machine-learned potential, ±1.8 kJ/mol)

| ion formed | atom | proton affinity (kJ/mol) |
| --- | --- | --- |
| C#Cc1cc[nH+]o1 | N | 847.2 |